Heats of reaction (calculated, isolated molecules, 298.15 K, from a machine-learned potential, ±2 kJ/mol)

reaction	type	reaction enthalpy (kJ/mol)	Gibbs energy of reaction (kJ/mol)	log10 K
C#CCC(=O)NCO + ClCl (chlorine) -> C#CCC(=O)NC(O)Cl + Cl (hydrogen chloride)	chlorination of a saturated carbon	-131	-127	22.2
C#CCC(=O)NCO + C (methane) -> C#C (acetylene) + CCC(=O)NCO	exchange of groups with methane	29	28	-4.9
C#CCC(=O)NCO + C (methane) -> C#CCC (ethylacetylene) + O=CNCO	exchange of groups with methane	38	29	-5.1
C#CCC(=O)NCO + O (water) -> C#CCC(=O)O (carboxymethylacetylene) + NCO	hydrolysis of the C(=O)-N bond	38	30	-5.3
N#CC=CCC1CC1 + C=CC=C (1,3-butadiene) -> N#CC1CC=CCC1CC1CC1	Diels-Alder reaction with 1,3-butadiene	-161	-99	17.3
N#CC=CCC1CC1 + C (methane) -> C=CC#N (acrylonitrile) + CCC1CC1 (ethylcyclopropane)	exchange of groups with methane	28	21	-3.6
N#CC=CCC1CC1 + O (water) -> NC(=O)C=CCC1CC1	addition of water to the C≡N bond	-72	-26	4.6
N#CC=CCC1CC1 + C (methane) -> CC1CC1 (methylcyclopropane) + CC=CC#N	exchange of groups with methane	11	2	-0.4
CC#CC=CC=NC#N + O (water) -> CC#CCC(O)C=NC#N	addition of water to the C=C bond	-17	30	-5.2
CC#CC=CC=NC#N + O (water) -> CC#CC(O)CC=NC#N	addition of water to the C=C bond	-8	37	-6.5
CC#CC=CC=NC#N + [H][H] (hydrogen) -> CC=CC=CC=NC#N	hydrogenation of the C#C bond to C=C	-175	-134	23.6
CC#CC=CC=NC#N + C=CC=C (1,3-butadiene) -> CC#CC1CC=CCC1C=NC#N	Diels-Alder reaction with 1,3-butadiene	-139	-77	13.5
C1NC2COCNC2N1 + ClCl (chlorine) -> ClC1NC2NCNC2CO1 + Cl (hydrogen chloride)	chlorination of a saturated carbon	-150	-148	25.9
C1NC2COCNC2N1 + ClCl (chlorine) -> ClC12NCNC1COCN2 + Cl (hydrogen chloride)	chlorination of a saturated carbon	-123	-121	21.2
FC1CSCS1 + OO (hydrogen peroxide) -> O=S1CSC(F)C1 + O (water)	oxidation of the sulfur atom with hydrogen peroxide	-211	-205	35.9
FC1CSCS1 + OO (hydrogen peroxide) -> O=S1CSCC1F + O (water)	oxidation of the sulfur atom with hydrogen peroxide	-203	-196	34.4
FC1CSCS1 + ClCl (chlorine) -> FC1CSC(Cl)S1 + Cl (hydrogen chloride)	chlorination of a saturated carbon	-108	-106	18.5
FC1CSCS1 + ClCl (chlorine) -> FC1SCSC1Cl + Cl (hydrogen chloride)	chlorination of a saturated carbon	-113	-111	19.5
CC(C)(C)S(C)(=O)=O + ClCl (chlorine) -> CC(C)(C)S(=O)(=O)CCl + Cl (hydrogen chloride)	chlorination of a saturated carbon	-91	-87	15.3
CC(C)(C)S(C)(=O)=O + C (methane) -> CC (ethane) + CC(C)S(C)(=O)=O	exchange of groups with methane	22	16	-2.9
CC(C)(C)S(C)(=O)=O + ClCl (chlorine) -> CC(C)(CCl)S(C)(=O)=O + Cl (hydrogen chloride)	chlorination of a saturated carbon	-111	-109	19.0
CCc1cc(O)on1 + C (methane) -> CC (ethane) + Cc1cc(O)on1	exchange of groups with methane	9	6	-1.1
CCc1cc(O)on1 + O[N+](=O)[O-] (nitric acid) -> CCc1noc(O)c1[N+](=O)[O-] + O (water)	nitration of the aromatic ring with nitric acid	-133	-123	21.5
CCc1cc(O)on1 + ClCl (chlorine) -> CCc1noc(O)c1Cl + Cl (hydrogen chloride)	chlorination of the aromatic ring	-103	-101	17.6
CCc1cc(O)on1 + ClCl (chlorine) -> Oc1cc(CCCl)no1 + Cl (hydrogen chloride)	chlorination of a saturated carbon	-117	-113	19.9
O=[N+]([O-])COC[N+](=O)[O-] + ClCl (chlorine) -> O=[N+]([O-])COC(Cl)[N+](=O)[O-] + Cl (hydrogen chloride)	chlorination of a saturated carbon	-99	-97	17.1
O=[N+]([O-])COC[N+](=O)[O-] + 3 [H][H] (hydrogen) -> NCOC[N+](=O)[O-] + 2 O (water)	reduction of the nitro group with hydrogen	-465	-454	79.5
FCC1=CC1 + [H][H] (hydrogen) -> FCC1CC1 (fluoromethylcyclopropane)	hydrogenation of the C=C bond	-229	-190	33.2
FCC1=CC1 + BrBr (bromine) -> FCC1(Br)CC1Br	addition of bromine to the C=C bond	-203	-153	26.9
FCC1=CC1 + C (methane) -> CC1=CC1 + CF (fluoromethane)	exchange of groups with methane	12	7	-1.2
FCC1=CC1 + Cl (hydrogen chloride) -> FCC1CC1Cl	addition of hydrogen chloride to the C=C bond	-159	-111	19.5
C=CC(OC)SC#N + ClCl (chlorine) -> C=CC(Cl)(OC)SC#N + Cl (hydrogen chloride)	chlorination of a saturated carbon	-125	-122	21.4
C=CC(OC)SC#N + OO (hydrogen peroxide) -> C=CC(OC)S(=O)C#N + O (water)	oxidation of the sulfur atom with hydrogen peroxide	-165	-161	28.1
C=CC(OC)SC#N + BrBr (bromine) -> COC(SC#N)C(Br)CBr	addition of bromine to the C=C bond	-120	-70	12.3
C=CC(OC)SC#N + Cl (hydrogen chloride) -> COC(CCCl)SC#N	addition of hydrogen chloride to the C=C bond	-72	-26	4.6
C=CCNC(=O)CCO + BrBr (bromine) -> O=C(CCO)NCC(Br)CBr	addition of bromine to the C=C bond	-127	-76	13.3
C=CCNC(=O)CCO -> C=CCNC(=O)C=C + O (water)	loss of water	46	-2	0.4
C=CCNC(=O)CCO + Cl (hydrogen chloride) -> O=C(CCO)NCCCCl	addition of hydrogen chloride to the C=C bond	-65	-19	3.4
C=CCNC(=O)CCO + [H][H] (hydrogen) -> CCCNC(=O)CCO	hydrogenation of the C=C bond	-130	-94	16.5
O=C1CCC(C(F)F)N1 + C (methane) -> CC1CCC(=O)N1 + FCF	exchange of groups with methane	30	23	-4.1
O=C1CCC(C(F)F)N1 + ClCl (chlorine) -> O=C1CCC(Cl)(C(F)F)N1 + Cl (hydrogen chloride)	chlorination of a saturated carbon	-129	-125	21.8
O=C1CCC(C(F)F)N1 + ClCl (chlorine) -> O=C1CCC(C(F)(F)Cl)N1 + Cl (hydrogen chloride)	chlorination of a saturated carbon	-127	-122	21.4